Computed conformers (isolated molecules, atoms numbered as in the SMILES, hydrogens last, from a machine-learned potential, ±0.1 kcal/mol)

C[C@H](Oc1nnc(NO/C=N/O)o1)C(N)=O:

| conformer | shape | ΔE (kcal/mol) |
| --- | --- | --- |
| 1 | C1-C2-O3-C4 151°; C2-O3-C4-N5 7°; N6-C7-N8-O9 130°; C7-N8-O9-C10 -88°; N8-O9-C10-N11 -4°; hydrogen bond N15-H···N5 2.12 Å | 0.00 |
| 2 | C1-C2-O3-C4 150°; C2-O3-C4-N5 8°; N6-C7-N8-O9 -123°; C7-N8-O9-C10 137°; N8-O9-C10-N11 -4°; hydrogen bond N8-H···N11 2.03 Å; hydrogen bond N15-H···N5 2.11 Å | 0.23 |
| 3 | C1-C2-O3-C4 151°; C2-O3-C4-N5 6°; N6-C7-N8-O9 123°; C7-N8-O9-C10 -135°; N8-O9-C10-N11 3°; hydrogen bond N8-H···N11 2.03 Å; hydrogen bond N15-H···N5 2.12 Å | 0.26 |
| 4 | C1-C2-O3-C4 151°; C2-O3-C4-N5 8°; N6-C7-N8-O9 19°; C7-N8-O9-C10 79°; N8-O9-C10-N11 5°; hydrogen bond N15-H···N5 2.10 Å | 0.47 |
| 5 | C1-C2-O3-C4 150°; C2-O3-C4-N5 9°; N6-C7-N8-O9 -119°; C7-N8-O9-C10 -118°; N8-O9-C10-N11 174°; hydrogen bond N15-H···N5 2.12 Å | 1.00 |

C[C@H](Oc1nnc(NO/C=N\O)o1)C(N)=O:

| conformer | shape | ΔE (kcal/mol) |
| --- | --- | --- |
| 1 | C1-C2-O3-C4 150°; C2-O3-C4-N5 9°; N6-C7-N8-O9 -120°; C7-N8-O9-C10 -120°; N8-O9-C10-N11 180°; hydrogen bond N15-H···N5 2.12 Å | 0.00 |
| 2 | C1-C2-O3-C4 151°; C2-O3-C4-N5 8°; N6-C7-N8-O9 -120°; C7-N8-O9-C10 -118°; N8-O9-C10-N11 -178°; hydrogen bond N15-H···N5 2.12 Å | 0.01 |
| 3 | C1-C2-O3-C4 81°; C2-O3-C4-N5 -1°; N6-C7-N8-O9 121°; C7-N8-O9-C10 119°; N8-O9-C10-N11 -179° | 0.13 |
| 4 | C1-C2-O3-C4 151°; C2-O3-C4-N5 7°; N6-C7-N8-O9 33°; C7-N8-O9-C10 -107°; N8-O9-C10-N11 -178°; hydrogen bond N15-H···N5 2.11 Å | 2.59 |
| 5 | C1-C2-O3-C4 -62°; C2-O3-C4-N5 -5°; N6-C7-N8-O9 -120°; C7-N8-O9-C10 -119°; N8-O9-C10-N11 -180° | 3.27 |

OCCCOC(=S)CCc1ccccc1:

| conformer | shape | ΔE (kcal/mol) |
| --- | --- | --- |
| 1 | H16-O1-C2-C3 67°; O1-C2-C3-C4 -78°; C2-C3-C4-O5 61°; C3-C4-O5-C6 176°; C4-O5-C6-S7 -2° | 0.00 |
| 2 | H16-O1-C2-C3 172°; O1-C2-C3-C4 -63°; C2-C3-C4-O5 -63°; C3-C4-O5-C6 -167°; C4-O5-C6-S7 -4° | 1.25 |
| 3 | H16-O1-C2-C3 178°; O1-C2-C3-C4 60°; C2-C3-C4-O5 62°; C3-C4-O5-C6 -179°; C4-O5-C6-S7 -4° | 1.65 |
| 4 | H16-O1-C2-C3 -65°; O1-C2-C3-C4 179°; C2-C3-C4-O5 -61°; C3-C4-O5-C6 -159°; C4-O5-C6-S7 -4° | 2.05 |
| 5 | H16-O1-C2-C3 66°; O1-C2-C3-C4 61°; C2-C3-C4-O5 180°; C3-C4-O5-C6 -169°; C4-O5-C6-S7 -6° | 2.26 |

CC#C[C@H]1C(=O)OC[C@@H]1c1cccs1:

| conformer | shape | ΔE (kcal/mol) |
| --- | --- | --- |
| 1 | C8-C9-C10-C11 126° | 0.00 |
| 2 | C8-C9-C10-C11 -29° | 0.48 |
| 3 | C8-C9-C10-C11 -59° | 0.63 |
| 4 | C8-C9-C10-C11 -58° | 0.64 |

CSN1CCC(C(F)(F)F)CC1:

| conformer | shape | ΔE (kcal/mol) |
| --- | --- | --- |
| 1 | C1-S2-N3-C4 -110°; C5-C6-C7-F8 -63°; S2 on N3 equatorial; C7 on C6 axial | 0.00 |
| 2 | C1-S2-N3-C4 70°; C5-C6-C7-F8 -58° | 2.13 |
| 3 | C1-S2-N3-C4 108°; C5-C6-C7-F8 -174° | 3.37 |
| 4 | C1-S2-N3-C4 114°; C5-C6-C7-F8 -67° | 4.19 |
| 5 | C1-S2-N3-C4 116°; C5-C6-C7-F8 -62° | 4.42 |

CS[C@H]1C[C@H]1OC(F)(F)F:

| conformer | shape | ΔE (kcal/mol) |
| --- | --- | --- |
| 1 | C1-S2-C3-C4 -144°; C4-C5-O6-C7 -82°; C5-O6-C7-F8 65° | 0.00 |
| 2 | C1-S2-C3-C4 -166°; C4-C5-O6-C7 174°; C5-O6-C7-F8 -57° | 0.79 |
| 3 | C1-S2-C3-C4 71°; C4-C5-O6-C7 165°; C5-O6-C7-F8 62° | 0.94 |
| 4 | C1-S2-C3-C4 78°; C4-C5-O6-C7 -84°; C5-O6-C7-F8 64° | 1.14 |

17
CS[C@H]1C[C@H]1OC(F)(F)F conformer 1, 0.00 kcal/mol
C 2.184 0.121 1.535
S 0.754 -0.951 1.763
C 0.389 -1.312 0.071
C -1.068 -1.431 -0.310
C -0.251 -0.291 -0.820
O -0.439 0.995 -0.271
C -1.470 1.683 -0.786
F -2.653 1.126 -0.517
F -1.393 1.797 -2.117
F -1.455 2.895 -0.263
H 2.524 0.407 2.528
H 2.987 -0.406 1.026
H 1.902 1.011 0.979
H 1.083 -1.978 -0.424
H -1.365 -2.200 -1.005
H -1.777 -1.196 0.468
H 0.049 -0.271 -1.857

17
CS[C@H]1C[C@H]1OC(F)(F)F conformer 2, 0.79 kcal/mol
C -0.057 -2.131 -1.383
S -1.379 -1.278 -0.506
C -0.890 0.403 -0.748
C -1.583 1.434 0.113
C -0.128 1.197 0.285
O 0.226 0.596 1.511
C 1.519 0.270 1.629
F 1.945 -0.549 0.660
F 1.691 -0.332 2.789
F 2.319 1.344 1.590
H -0.300 -3.190 -1.345
H -0.024 -1.816 -2.423
H 0.905 -1.966 -0.908
H -0.696 0.679 -1.776
H -1.916 2.356 -0.335
H -2.208 1.041 0.902
H 0.578 1.940 -0.056

17
CS[C@H]1C[C@H]1OC(F)(F)F conformer 3, 0.94 kcal/mol
C 1.845 0.929 1.983
S 0.576 -0.254 1.498
C -0.253 0.739 0.289
C 0.430 1.023 -1.035
C -0.743 0.118 -0.990
O -0.467 -1.236 -1.269
C -1.449 -2.088 -0.929
F -2.581 -1.847 -1.602
F -1.757 -2.035 0.367
F -1.048 -3.311 -1.219
H 2.474 0.432 2.718
H 2.452 1.211 1.125
H 1.403 1.814 2.433
H -0.891 1.518 0.687
H 1.385 0.538 -1.180
H 0.313 1.994 -1.490
H -1.690 0.453 -1.386

17
CS[C@H]1C[C@H]1OC(F)(F)F conformer 4, 1.14 kcal/mol
C -1.341 -1.742 2.078
S -1.667 -0.411 0.909
C -0.073 0.363 0.974
C 1.085 -0.244 0.207
C 0.461 1.034 -0.248
O -0.378 1.029 -1.382
C 0.265 1.107 -2.558
F 1.041 0.047 -2.798
F 1.054 2.184 -2.636
F -0.640 1.183 -3.515
H -0.523 -2.366 1.725
H -2.248 -2.340 2.137
H -1.110 -1.348 3.065
H 0.156 0.863 1.905
H 0.849 -1.120 -0.377
H 2.076 -0.203 0.634
H 0.994 1.965 -0.121